Reaction energies, calculated (isolated molecules, 298.15 K, from a machine-learned potential, ±0.03 eV)

reaction	type	heat of reaction (eV)
CCN1CCC(NC(C)=O)CC1 + ClCl (chlorine) = CC(=O)NC1CCN(C(C)Cl)CC1 + Cl (hydrogen chloride)	chlorination of a saturated carbon	-1.565
CCN1CCC(NC(C)=O)CC1 + C (methane) = CC (ethane) + CCN1CCC(NC=O)CC1	exchange of groups with methane	0.380
CCN1CCC(NC(C)=O)CC1 + C (methane) = CC (ethane) + CC(=O)NC1CCN(C)CC1	exchange of groups with methane	0.144
CCN1CCC(NC(C)=O)CC1 + O (water) = CC(=O)O (acetic acid) + CCN1CCC(N)CC1	hydrolysis of the C(=O)-N bond	0.252
CCN1CCC(NC(C)=O)CC1 + ClCl (chlorine) = CCN1CCC(NC(C)=O)C(Cl)C1 + Cl (hydrogen chloride)	chlorination of a saturated carbon	-1.351